**Geometry (calculated, isolated molecules, Å, at the energy minimum)**

**F[C@@H]1CC[C@@H](S)C1, C5H9FS**

16
F[C@@H]1CC[C@@H](S)C1
C 0.6405 0.4792 0.9335
S -0.6716 2.6700 -0.2776
C -0.5878 0.9124 0.1265
H 1.7523 -1.3359 0.4170
H 0.4934 2.7238 -0.9357
C 0.7443 -1.0436 0.7054
C -0.5771 -0.0432 -1.0634
H 0.5572 0.7547 1.9818
F -1.4233 -1.8715 0.1645
H 0.2301 0.2319 -1.7472
H 0.1007 -2.1346 -1.1042
C -0.2498 -1.3718 -0.4124
H -1.4930 0.7339 0.7094
H 0.4746 -1.6198 1.5878
H -1.5114 -0.0691 -1.6183
H 1.5210 0.9836 0.5327

Rotational constants (GHz): 4.417, 1.322, 1.159

**N#C[C@@H]1CC[C@@H](c2ccccc2)C1, C12H13N**

26
N#C[C@@H]1CC[C@@H](c2ccccc2)C1
C -0.8640 -2.9421 -1.5764
C -0.1629 -0.9436 -0.3976
C -0.6840 -1.5625 -1.5318
H -0.9523 -0.9571 -2.3881
H -0.2779 0.9489 -1.3294
C -0.2322 2.6280 0.8334
H -0.6626 -4.7954 -0.5113
C 1.4361 1.0452 -0.0243
H -1.9252 1.2767 0.4110
C 0.0055 0.5511 -0.3527
H -1.2697 -3.4020 -2.4665
H 1.5442 2.0709 1.8950
C -0.5601 3.4632 -0.3265
C -0.0016 -3.1184 0.6589
H -0.5577 3.1574 1.7276
C -0.8753 1.2437 0.6947
H 0.2660 -3.7193 1.5168
N -0.8056 4.1010 -1.2599
C 0.1768 -1.7417 0.6976
H -0.7930 0.7297 1.6544
C -0.5240 -3.7242 -0.4803
C 1.2731 2.2974 0.8644
H 1.8836 3.1360 0.5389
H 1.9970 0.2741 0.5010
H 1.9798 1.2682 -0.9400
H 0.5860 -1.2853 1.5907

Rotational constants (GHz): 2.056, 0.431, 0.392

**NC(=O)[C@@H]1CC[C@@H](Cl)C1, C6H10ClNO**

19
NC(=O)[C@@H]1CC[C@@H](Cl)C1
C 0.0039 0.2255 0.5893
C -0.3005 -1.2052 0.0531
N 1.6832 0.3083 2.3451
H 2.6314 0.3340 2.6718
H -0.6434 0.4440 1.4379
C 1.4568 0.3244 1.0063
Cl -2.9022 0.3852 -0.8507
H 0.5447 -1.8767 0.1898
H -1.1524 -1.6210 0.5867
H 0.9321 0.2940 3.0059
C -1.2176 0.3829 -1.4989
H 0.6218 1.3744 -1.1178
O 2.3649 0.3689 0.1967
C -0.3067 1.1757 -0.5796
H 0.2737 -1.0260 -2.0253
H -0.7407 2.1199 -0.2610
C -0.6407 -1.0191 -1.4289
H -1.2925 0.7881 -2.5026
H -1.3158 -1.7774 -1.8175

Rotational constants (GHz): 3.060, 0.773, 0.742

**N[C@@H]1CC[C@H](O)C1, C5H11NO**

18
N[C@@H]1CC[C@H](O)C1
H 1.7677 -1.2736 -0.4773
H 0.3865 0.9700 -1.9080
C 0.4990 -0.2835 0.9400
H -1.6496 -0.7029 1.2021
C 0.2891 -0.0267 -1.4837
H -1.7936 -0.7206 -1.4713
H -0.7254 -1.9349 0.3288
C -1.1099 -0.1548 -0.8421
H -0.2359 1.1327 2.2340
H 0.4150 -0.7413 -2.2962
H 1.1853 1.5494 1.5628
H -1.1552 1.5753 -0.0285
N 0.2946 1.1088 1.3718
O -1.7291 1.1063 -0.6500
H 2.1181 0.4405 -0.3319
C 1.3106 -0.2914 -0.3559
H 0.9727 -0.8925 1.7152
C -0.8397 -0.8608 0.4903

Rotational constants (GHz): 3.479, 2.743, 2.219

**NC[C@@H]1CC[C@@H](C(=O)O)C1, C7H13NO2**

23
NC[C@@H]1CC[C@@H](C(=O)O)C1
C -0.8949 0.4384 -1.2893
H 1.2020 0.9727 -1.5971
H -1.8787 -0.0246 0.5762
H -0.5989 -0.2112 -4.3885
H -0.5696 -0.0452 2.6720
H -1.7628 1.0685 -1.4744
C 0.6546 1.1058 0.4830
H 0.0248 1.7570 1.0960
H 2.0543 -1.3153 2.4648
C 0.1188 -0.7365 2.1797
H 0.9708 -1.0001 0.2360
C 0.2404 -0.3427 0.7226
H -0.3270 -1.7367 2.2454
C 0.3577 1.3221 -1.0008
H -1.3462 -1.4622 -0.3020
C -0.6515 -0.3719 -2.5297
O -0.8189 0.3680 -3.6480
O -0.3056 -1.5248 -2.5713
H 1.3196 -0.8575 3.8336
H 1.6905 1.3066 0.7445
C -1.0796 -0.4403 -0.0421
N 1.4141 -0.6337 2.8521
H 0.1862 2.3634 -1.2627

Rotational constants (GHz): 3.075, 0.695, 0.636

**NC[C@@H]1CC[C@@H]([N+](=O)[O-])C1, C6H12N2O2**

22
NC[C@@H]1CC[C@@H]([N+](=O)[O-])C1
C 1.4631 0.9338 1.1886
H 1.8514 -0.1371 2.8908
H -1.2124 -1.1596 0.9829
H 1.4154 -0.4854 -1.6565
C -0.9201 0.8582 0.2497
H 2.5073 0.7882 0.9074
O -2.0363 -1.3070 -2.8216
H -0.6060 -2.2249 -1.1070
H 1.3729 1.9557 1.5731
H 0.8585 1.6004 -0.7381
H -1.1311 1.2606 1.2410
C -1.4313 -0.5751 0.0896
N 1.1273 -0.0831 2.1883
N -1.1212 -0.6552 -2.3415
H -1.4137 1.5092 -0.4705
O -0.6665 0.3720 -2.8239
H 0.2788 0.1710 2.6766
C 0.8155 -0.5675 -0.7540
C 0.5954 0.7925 -0.0568
C -0.5617 -1.1434 -1.0303
H 1.3094 -1.2496 -0.0612
H -2.4948 -0.6537 -0.1266

Rotational constants (GHz): 3.113, 0.825, 0.783